Reaction enthalpies from bond strengths, computed (isolated molecules, 298.15 K, bond dissociation enthalpies in kcal/mol, from a machine-learned potential, ±0.5 kcal/mol):

C=CNNC1CC1 + O -> OC1CC1 + C=CNN
Broken: C-N in C=CNNC1CC1 72.7, O-H in O 118.6
Formed: C-O in OC1CC1 102.7, N-H in C=CNN 81.1
ΔH = 191.3 - 183.8 = 7.5 kcal/mol